# Conformers (computed, isolated molecules, atoms numbered as in the SMILES, hydrogens last, ±0.4 kJ/mol)

## COCCC(=O)OC(=O)CCC(=O)O

| conformer | shape | energy above the lowest (kJ/mol) |
| --- | --- | --- |
| 1 | C1-O2-C3-C4 -173°; O2-C3-C4-C5 -78°; C3-C4-C5-O6 140°; C4-C5-O7-C8 -177°; C5-O7-C8-O9 114°; hydrogen bond O14-H···O2 1.74 Å | 0.0 |
| 2 | C1-O2-C3-C4 175°; O2-C3-C4-C5 -65°; C3-C4-C5-O6 -40°; C4-C5-O7-C8 -170°; C5-O7-C8-O9 -143° | 10.1 |
| 3 | C1-O2-C3-C4 -180°; O2-C3-C4-C5 180°; C3-C4-C5-O6 -18°; C4-C5-O7-C8 40°; C5-O7-C8-O9 18° | 10.1 |
| 4 | C1-O2-C3-C4 180°; O2-C3-C4-C5 -180°; C3-C4-C5-O6 -2°; C4-C5-O7-C8 154°; C5-O7-C8-O9 -26° | 13.5 |
| 5 | C1-O2-C3-C4 -77°; O2-C3-C4-C5 -177°; C3-C4-C5-O6 -22°; C4-C5-O7-C8 40°; C5-O7-C8-O9 18° | 14.8 |

## COCCC(=O)OC(=O)CCCO

| conformer | shape | energy above the lowest (kJ/mol) |
| --- | --- | --- |
| 1 | C1-O2-C3-C4 -174°; O2-C3-C4-C5 56°; C3-C4-C5-O6 -136°; C4-C5-O7-C8 -139°; C5-O7-C8-O9 13° | 0.0 |
| 2 | C1-O2-C3-C4 -174°; O2-C3-C4-C5 67°; C3-C4-C5-O6 38°; C4-C5-O7-C8 -173°; C5-O7-C8-O9 -121°; hydrogen bond O13-H···O6 1.94 Å | 1.1 |
| 3 | C1-O2-C3-C4 -81°; O2-C3-C4-C5 -79°; C3-C4-C5-O6 -130°; C4-C5-O7-C8 153°; C5-O7-C8-O9 -24°; hydrogen bond O13-H···O2 1.90 Å | 5.5 |
| 4 | C1-O2-C3-C4 -172°; O2-C3-C4-C5 68°; C3-C4-C5-O6 37°; C4-C5-O7-C8 -42°; C5-O7-C8-O9 -13° | 8.7 |
| 5 | C1-O2-C3-C4 -177°; O2-C3-C4-C5 54°; C3-C4-C5-O6 -129°; C4-C5-O7-C8 -167°; C5-O7-C8-O9 -132° | 9.6 |

## COCCC(=O)OC(=O)CCF

| conformer | shape | energy above the lowest (kJ/mol) |
| --- | --- | --- |
| 1 | C1-O2-C3-C4 177°; O2-C3-C4-C5 -60°; C3-C4-C5-O6 -54°; C4-C5-O7-C8 -167°; C5-O7-C8-O9 -139° | 0.0 |
| 2 | C1-O2-C3-C4 -174°; O2-C3-C4-C5 68°; C3-C4-C5-O6 33°; C4-C5-O7-C8 -49°; C5-O7-C8-O9 -9° | 0.7 |
| 3 | C1-O2-C3-C4 -173°; O2-C3-C4-C5 67°; C3-C4-C5-O6 35°; C4-C5-O7-C8 -47°; C5-O7-C8-O9 -14° | 1.0 |
| 4 | C1-O2-C3-C4 -174°; O2-C3-C4-C5 67°; C3-C4-C5-O6 37°; C4-C5-O7-C8 -45°; C5-O7-C8-O9 -10° | 2.0 |
| 5 | C1-O2-C3-C4 -179°; O2-C3-C4-C5 -180°; C3-C4-C5-O6 -2°; C4-C5-O7-C8 152°; C5-O7-C8-O9 -28° | 2.9 |

## COCCC(=O)OC(=O)CF

| conformer | shape | energy above the lowest (kJ/mol) |
| --- | --- | --- |
| 1 | C1-O2-C3-C4 -173°; O2-C3-C4-C5 71°; C3-C4-C5-O6 24°; C4-C5-O7-C8 -163°; C5-O7-C8-O9 -133° | 0.0 |
| 2 | C1-O2-C3-C4 178°; O2-C3-C4-C5 180°; C3-C4-C5-O6 2°; C4-C5-O7-C8 -165°; C5-O7-C8-O9 -132° | 0.8 |
| 3 | C1-O2-C3-C4 173°; O2-C3-C4-C5 -66°; C3-C4-C5-O6 -37°; C4-C5-O7-C8 -175°; C5-O7-C8-O9 -160° | 3.2 |
| 4 | C1-O2-C3-C4 -174°; O2-C3-C4-C5 67°; C3-C4-C5-O6 33°; C4-C5-O7-C8 -43°; C5-O7-C8-O9 -11° | 3.5 |
| 5 | C1-O2-C3-C4 180°; O2-C3-C4-C5 178°; C3-C4-C5-O6 -121°; C4-C5-O7-C8 167°; C5-O7-C8-O9 132° | 5.2 |

## COCCC(=O)OC(=O)COC

| conformer | shape | energy above the lowest (kJ/mol) |
| --- | --- | --- |
| 1 | C1-O2-C3-C4 -173°; O2-C3-C4-C5 71°; C3-C4-C5-O6 22°; C4-C5-O7-C8 -156°; C5-O7-C8-O9 -142° | 0.0 |
| 2 | C1-O2-C3-C4 171°; O2-C3-C4-C5 -71°; C3-C4-C5-O6 -57°; C4-C5-O7-C8 -169°; C5-O7-C8-O9 -133° | 0.2 |
| 3 | C1-O2-C3-C4 176°; O2-C3-C4-C5 -66°; C3-C4-C5-O6 -42°; C4-C5-O7-C8 180°; C5-O7-C8-O9 -102° | 0.7 |
| 4 | C1-O2-C3-C4 -179°; O2-C3-C4-C5 64°; C3-C4-C5-O6 -152°; C4-C5-O7-C8 -171°; C5-O7-C8-O9 -136° | 1.2 |
| 5 | C1-O2-C3-C4 -176°; O2-C3-C4-C5 53°; C3-C4-C5-O6 -129°; C4-C5-O7-C8 -161°; C5-O7-C8-O9 -154° | 1.9 |

## COCCC(=O)OC(=O)CP(C)C

| conformer | shape | energy above the lowest (kJ/mol) |
| --- | --- | --- |
| 1 | C1-O2-C3-C4 -177°; O2-C3-C4-C5 76°; C3-C4-C5-O6 120°; C4-C5-O7-C8 -52°; C5-O7-C8-O9 -18° | 0.0 |
| 2 | C1-O2-C3-C4 -175°; O2-C3-C4-C5 59°; C3-C4-C5-O6 -130°; C4-C5-O7-C8 176°; C5-O7-C8-O9 123° | 1.3 |
| 3 | C1-O2-C3-C4 174°; O2-C3-C4-C5 59°; C3-C4-C5-O6 -129°; C4-C5-O7-C8 -177°; C5-O7-C8-O9 -119° | 2.0 |
| 4 | C1-O2-C3-C4 -180°; O2-C3-C4-C5 178°; C3-C4-C5-O6 -109°; C4-C5-O7-C8 175°; C5-O7-C8-O9 -65° | 4.9 |
| 5 | C1-O2-C3-C4 175°; O2-C3-C4-C5 -69°; C3-C4-C5-O6 -33°; C4-C5-O7-C8 44°; C5-O7-C8-O9 12° | 7.3 |